Computed vibrations (isolated molecules, harmonic):

ON[C@]1(C[C@H]2CCC[C@H]3CNCC[C@H]32)SCCNC[C@H]1F, C15H28FN3OS

Vibrational wavenumbers, cm⁻¹: 24, 55, 66, 89, 98, 131, 136, 151, 177, 180, 187, 222, 236, 255, 271, 283, 311, 321, 333, 346, 362, 374, 384, 406, 411, 435, 463, 490, 502, 515, 539, 570, 574, 612, 637, 681, 708, 760, 771, 809, 826, 840, 852, 878, 890, 906, 922, 931, 939, 953, 960, 972, 990, 1013, 1019, 1033, 1042, 1045, 1055, 1072, 1088, 1093, 1108, 1115, 1127, 1142, 1163, 1174, 1182, 1189, 1197, 1217, 1223, 1228, 1239, 1248, 1257, 1276, 1289, 1293, 1310, 1316, 1325, 1331, 1340, 1344, 1348, 1352, 1355, 1370, 1378, 1386, 1389, 1391, 1392, 1407, 1410, 1414, 1426, 1431, 1469, 1476, 1479, 1481, 1489, 1496, 1499, 1500, 1500, 1512, 1522, 1528, 1555, 2933, 2935, 2983, 3000, 3010, 3018, 3019, 3025, 3029, 3042, 3043, 3047, 3058, 3062, 3071, 3072, 3075, 3076, 3080, 3083, 3090, 3096, 3097, 3115, 3450, 3541, 3579, 3807
Zero-point energy: 11.916 eV
Entropy at 298.15 K (vibrations below 60 cm^-1 counted as 60): 598.9 J/(mol K)
Rotational constants (GHz): 0.577, 0.155, 0.147

CC(=O)C[C@H](Cl)Cc1cccs1, C9H11ClOS

Vibrational wavenumbers, cm⁻¹: 30, 48, 57, 96, 115, 133, 157, 218, 272, 287, 349, 401, 463, 478, 514, 571, 582, 648, 682, 712, 726, 762, 825, 847, 867, 882, 914, 920, 959, 982, 1061, 1064, 1095, 1121, 1176, 1192, 1210, 1235, 1257, 1298, 1335, 1363, 1392, 1399, 1410, 1457, 1474, 1478, 1484, 1486, 1574, 1770, 3040, 3046, 3064, 3089, 3114, 3115, 3125, 3163, 3200, 3222, 3253
Zero-point energy: 4.913 eV
Entropy at 298.15 K (vibrations below 60 cm^-1 counted as 60): 471.3 J/(mol K)
Rotational constants (GHz): 0.830, 0.645, 0.430

C=C[C@@H](C[C@@H](C=C)C(=C)C)c1ccc(C#N)cc1, C17H19N

Vibrational wavenumbers, cm⁻¹: 27, 31, 44, 50, 75, 88, 95, 126, 140, 153, 178, 211, 223, 238, 270, 311, 322, 376, 392, 408, 428, 454, 494, 513, 542, 554, 555, 591, 649, 655, 683, 714, 721, 758, 810, 854, 856, 867, 903, 916, 939, 944, 964, 967, 979, 991, 1008, 1014, 1022, 1026, 1040, 1056, 1070, 1102, 1112, 1126, 1146, 1199, 1220, 1228, 1232, 1254, 1278, 1307, 1318, 1322, 1325, 1341, 1345, 1389, 1396, 1414, 1447, 1452, 1453, 1457, 1487, 1494, 1504, 1547, 1611, 1658, 1684, 1687, 1701, 2279, 3014, 3021, 3030, 3033, 3081, 3094, 3129, 3130, 3136, 3141, 3152, 3153, 3184, 3188, 3207, 3208, 3232, 3238, 3241
Zero-point energy: 8.457 eV
Entropy at 298.15 K (vibrations below 60 cm^-1 counted as 60): 580.4 J/(mol K)
Rotational constants (GHz): 0.561, 0.261, 0.220

CN(CO)c1scnc1S(N)(=O)=O, C5H9N3O3S2

Vibrational wavenumbers, cm⁻¹: 43, 67, 107, 128, 154, 166, 183, 211, 244, 266, 291, 326, 362, 390, 409, 457, 492, 532, 542, 574, 590, 653, 667, 711, 718, 782, 840, 886, 925, 936, 1029, 1099, 1111, 1143, 1146, 1183, 1217, 1236, 1288, 1330, 1383, 1397, 1421, 1454, 1465, 1487, 1506, 1510, 1531, 1588, 1605, 2996, 3047, 3097, 3105, 3148, 3234, 3524, 3632, 3751
Zero-point energy: 4.421 eV
Entropy at 298.15 K (vibrations below 60 cm^-1 counted as 60): 475.7 J/(mol K)
Rotational constants (GHz): 0.804, 0.668, 0.404

O=S(=O)(Nc1ccncc1)c1ccccn1, C10H9N3O2S

Vibrational wavenumbers, cm⁻¹: 19, 28, 41, 118, 142, 164, 218, 282, 298, 320, 344, 388, 399, 410, 493, 525, 552, 571, 616, 626, 662, 675, 746, 752, 756, 789, 830, 852, 874, 922, 925, 977, 989, 1005, 1009, 1009, 1021, 1062, 1091, 1109, 1113, 1152, 1167, 1216, 1239, 1248, 1285, 1288, 1320, 1342, 1402, 1442, 1465, 1478, 1490, 1533, 1616, 1629, 1630, 1642, 3174, 3178, 3186, 3194, 3201, 3217, 3228, 3236, 3562
Zero-point energy: 5.051 eV
Entropy at 298.15 K (vibrations below 60 cm^-1 counted as 60): 475.6 J/(mol K)
Rotational constants (GHz): 0.692, 0.419, 0.336

CC(=O)CN(C#N)S(=O)(=O)[C@H]1CN[C@@H]2C[C@@]21F, C9H12FN3O3S

Vibrational wavenumbers, cm⁻¹: 37, 38, 52, 69, 82, 105, 109, 124, 152, 187, 225, 272, 287, 299, 319, 346, 376, 403, 436, 442, 463, 466, 503, 538, 569, 588, 627, 701, 732, 756, 792, 820, 835, 852, 887, 936, 940, 981, 983, 1000, 1019, 1022, 1042, 1071, 1105, 1122, 1157, 1193, 1204, 1209, 1236, 1244, 1270, 1304, 1323, 1337, 1359, 1384, 1404, 1410, 1433, 1457, 1469, 1474, 1486, 1504, 1515, 1790, 2288, 3046, 3066, 3090, 3116, 3121, 3127, 3148, 3162, 3169, 3221, 3244, 3512
Zero-point energy: 5.962 eV
Entropy at 298.15 K (vibrations below 60 cm^-1 counted as 60): 549.0 J/(mol K)
Rotational constants (GHz): 0.711, 0.331, 0.320